**Bonds broken and formed, calculated (isolated molecules, 298.15 K, bond dissociation enthalpies in kcal/mol, ±0.6 kcal/mol)**

OCc1cc(Cc2ccccc2)[nH]n1 + OO → OCc1cc(O)[nH]n1 + OCc1ccccc1: ΔH -48.2 kcal/mol
  broken: C-C in OCc1cc(Cc2ccccc2)[nH]n1 99.0, O-O in OO 50.1
  formed: C-O in OCc1cc(O)[nH]n1 116.0, C-O in OCc1ccccc1 81.3

CC(CC[N+](=O)[O-])C(=O)O + [H][H] → O + CC(C=O)CC[N+](=O)[O-]: ΔH 5.3 kcal/mol
  broken: O-C in CC(CC[N+](=O)[O-])C(=O)O 110.1, H-H in [H][H] 104.1
  formed: O-H in O 118.6, C-H in CC(C=O)CC[N+](=O)[O-] 90.3

COP(=O)(O)OCc1ccccc1 + OO → COP(=O)(O)OCO + Oc1ccccc1: ΔH -60.6 kcal/mol
  broken: C-C in COP(=O)(O)OCc1ccccc1 103.3, O-O in OO 50.1
  formed: C-O in COP(=O)(O)OCO 102.7, C-O in Oc1ccccc1 111.3

O=C1CCCCC1[N+](=O)[O-] + C → CC1CCCCC1=O + O=[NH+][O-]: ΔH 3.0 kcal/mol
  broken: C-N in O=C1CCCCC1[N+](=O)[O-] 50.3, C-H in C 104.7
  formed: C-C in CC1CCCCC1=O 81.6, N-H in O=[NH+][O-] 70.4